Computed reaction energies (gas phase, 298.15 K, ±0.7 kcal/mol):

reaction: reaction enthalpy (kcal/mol)
Cc1ccc(C2CC2=O)cc1[N+](=O)[O-] + water (O) = Cc1ccc(C2CC2=O)cc1 + nitric acid (O[N+](=O)[O-]): 28.5
chloroethane (CCCl) + COC(=O)CNC=O = COC(=O)CNC(=O)CCl + methane (C): -6.6
C=C(C)C=CSC(CCO)C(F)F = C=CC(SC=CC(=C)C)C(F)F + water (O): 9.6
methylamine (CN) + COCCNC(C)=O = COCCNC(=O)CN + methane (C): -5.8
C=CC=CC(Cl)Cc1ccc(C)cc1 = C=CC=CC=Cc1ccc(C)cc1 + hydrogen chloride (Cl): 7.4
C#CC(O)CC(=O)OC + water (O) = C#CC(O)CC(=O)O + methanol (CO): 5.3